**Conformers (calculated, isolated molecules, atoms numbered as in the SMILES, hydrogens last, ±0.4 kJ/mol)**

CC(C)/C=C\C=N/C#N:

| conformer | shape | relative energy (kJ/mol) |
| --- | --- | --- |
| 1 | C1-C2-C4-C5 -119°; C4-C5-C6-N7 -180° | 0.0 |
| 2 | C1-C2-C4-C5 64°; C4-C5-C6-N7 -180° | 13.9 |
| 3 | C1-C2-C4-C5 128°; C4-C5-C6-N7 -53° | 14.4 |

CC(C)/C=C\C=N\C#N:

| conformer | shape | relative energy (kJ/mol) |
| --- | --- | --- |
| 1 | C1-C2-C4-C5 -119°; C4-C5-C6-N7 -180° | 0.0 |
| 2 | C1-C2-C4-C5 92°; C4-C5-C6-N7 -15° | 9.4 |
| 3 | C1-C2-C4-C5 7°; C4-C5-C6-N7 179° | 13.4 |
| 4 | C1-C2-C4-C5 -64°; C4-C5-C6-N7 180° | 13.7 |

CCOc1cc(Oc2nccs2)c2c(C(C)C)[nH]nc2c1:

| conformer | shape | relative energy (kJ/mol) |
| --- | --- | --- |
| 1 | C1-C2-O3-C4 -179°; C2-O3-C4-C5 179°; C5-C6-O7-C8 -104°; C6-O7-C8-N9 -159°; C13-C14-C15-C16 136° | 0.0 |
| 2 | C1-C2-O3-C4 180°; C2-O3-C4-C5 -180°; C5-C6-O7-C8 108°; C6-O7-C8-N9 165°; C13-C14-C15-C16 170° | 0.0 |
| 3 | C1-C2-O3-C4 179°; C2-O3-C4-C5 180°; C5-C6-O7-C8 74°; C6-O7-C8-N9 177°; C13-C14-C15-C16 -60° | 4.1 |
| 4 | C1-C2-O3-C4 179°; C2-O3-C4-C5 1°; C5-C6-O7-C8 -103°; C6-O7-C8-N9 -159°; C13-C14-C15-C16 138° | 10.9 |
| 5 | C1-C2-O3-C4 -79°; C2-O3-C4-C5 179°; C5-C6-O7-C8 -48°; C6-O7-C8-N9 -15°; C13-C14-C15-C16 -62° | 12.5 |